# Calculated geometry (isolated molecules, Å, at the energy minimum)

24
C11H9NO3
H -0.1027 2.5877 -3.7095
C 1.1041 1.6464 -0.7940
N -0.3478 -2.2916 1.0306
C -0.3062 -1.7284 -1.6908
C 0.3407 0.6138 -1.2520
C 0.0131 -0.7244 -0.7721
O -0.8516 0.2480 2.3330
O 1.3613 0.3087 1.9548
H -0.1772 2.0553 3.1038
H 1.5170 3.6310 -1.7700
C 0.2420 2.1873 -2.7744
O -0.1896 0.9366 -2.4717
C -0.6399 1.1320 3.4417
C 1.0347 2.6703 -1.7884
H -0.8572 -4.2144 0.5258
H -0.8644 -3.7900 -1.9295
H 1.6685 1.6565 0.1197
C -0.6225 -2.9971 -1.2376
C 0.2590 -0.0950 1.6820
C -0.0390 -1.0743 0.5835
H 0.0014 0.6574 4.1793
C -0.6208 -3.2358 0.1306
H -1.6245 1.3211 3.8518
H -0.2984 -1.5012 -2.7465
SMILES: COC(=O)c1ncccc1-c1ccco1

24
C10H11NO2
C -2.0003 -1.1350 0.2445
H 0.8890 -3.4694 1.4295
H 1.0135 -0.4466 2.1091
C -2.7851 0.9392 -0.6317
O 0.9700 2.3334 -0.7311
C -3.0613 -0.2954 -0.0612
O 1.6990 0.3295 -1.4289
H 2.1978 3.9208 -0.8724
H 3.0368 2.3796 -0.5342
H -3.5829 1.6248 -0.8849
C 2.2464 2.8631 -1.1028
C 1.3183 -1.2843 1.4986
H 1.0107 -1.9741 -0.5563
H -2.1756 -2.1040 0.6908
C 0.4670 -1.6056 0.3008
H -4.0815 -0.5882 0.1399
H 2.4249 2.7068 -2.1633
C 0.4281 -2.4972 1.5078
C -0.6948 -0.7353 -0.0279
H 2.3839 -1.4235 1.4059
H -0.4457 -2.4589 2.1415
N -1.5480 1.3574 -0.8964
C 0.8288 1.0292 -0.9708
C -0.5391 0.5335 -0.6065
SMILES: COC(=O)c1ncccc1C1CC1

22
C9H9NO3
C -0.4621 -2.3175 2.9158
C -0.3023 2.8477 0.3755
C -0.9386 1.7090 -0.2835
C 0.4471 0.8354 -2.1492
N 0.8764 -1.5735 -0.8300
C 1.3906 -1.3520 -2.0361
H -0.2731 -1.4912 3.5956
C 0.1407 -0.6072 -0.2733
C 1.2082 -0.1632 -2.7327
C -0.1147 0.6257 -0.8914
H 0.7789 2.8868 0.4195
O -0.8506 2.9759 -0.9407
H -1.9345 1.4385 0.0343
H 1.6493 -0.0292 -3.7095
H 0.2743 1.7796 -2.6443
C -0.4135 -0.8914 1.0894
H -1.5326 -2.4994 2.8639
H 0.0634 -3.2092 3.2357
O 0.0528 -2.0209 1.6138
H -0.8372 3.3771 1.1522
O -1.1963 -0.1624 1.6547
H 1.9739 -2.1588 -2.4598
SMILES: COC(=O)c1ncccc1[C@H]1CO1